Calculated electron affinities of radicals (gas phase, 298.15 K, ±0.5 kcal/mol):

radical           anion              electron affinity (kcal/mol)
COCOP([O])(=O)OC  COCOP(=O)([O-])OC  101.7